Conformers (computed, isolated molecules, atoms numbered as in the SMILES, hydrogens last, machine-learned potential, ±0.4 kJ/mol)

FC(F)(F)OC/N=C/Oc1ccccc1:

conformer: shape, relative energy (kJ/mol)
1: F1-C2-O5-C6 64°; C2-O5-C6-N7 -169°; O5-C6-N7-C8 1°; N7-C8-O9-C10 0°; C8-O9-C10-C11 -99°, 0.00
2: F1-C2-O5-C6 -180°; C2-O5-C6-N7 -179°; O5-C6-N7-C8 0°; N7-C8-O9-C10 -1°; C8-O9-C10-C11 -76°, 0.07
3: F1-C2-O5-C6 61°; C2-O5-C6-N7 87°; O5-C6-N7-C8 -125°; N7-C8-O9-C10 -4°; C8-O9-C10-C11 -68°, 4.83
4: F1-C2-O5-C6 63°; C2-O5-C6-N7 -170°; O5-C6-N7-C8 3°; N7-C8-O9-C10 167°; C8-O9-C10-C11 140°, 4.86

FC(F)(F)OC/N=C\S:

1: F1-C2-O5-C6 65°; C2-O5-C6-N7 91°; O5-C6-N7-C8 -180°; N7-C8-S9-H13 179°, 0.00
2: F1-C2-O5-C6 -180°; C2-O5-C6-N7 -180°; O5-C6-N7-C8 -180°; N7-C8-S9-H13 -180°, 1.04
3: F1-C2-O5-C6 -64°; C2-O5-C6-N7 -91°; O5-C6-N7-C8 -180°; N7-C8-S9-H13 1°, 4.41
4: F1-C2-O5-C6 -64°; C2-O5-C6-N7 -86°; O5-C6-N7-C8 -58°; N7-C8-S9-H13 11°, 4.76
5: F1-C2-O5-C6 63°; C2-O5-C6-N7 -174°; O5-C6-N7-C8 56°; N7-C8-S9-H13 165°, 5.49

FC(F)(F)OC/N=C/c1ccco1:

1: F1-C2-O5-C6 57°; C2-O5-C6-N7 167°; O5-C6-N7-C8 -1°; N7-C8-C9-C10 180°, 0.00
2: F1-C2-O5-C6 67°; C2-O5-C6-N7 93°; O5-C6-N7-C8 -130°; N7-C8-C9-C10 0°, 6.32
3: F1-C2-O5-C6 59°; C2-O5-C6-N7 -86°; O5-C6-N7-C8 133°; N7-C8-C9-C10 0°, 6.33
4: F1-C2-O5-C6 -174°; C2-O5-C6-N7 93°; O5-C6-N7-C8 -131°; N7-C8-C9-C10 -179°, 9.57
5: F1-C2-O5-C6 180°; C2-O5-C6-N7 180°; O5-C6-N7-C8 -178°; N7-C8-C9-C10 0°, 12.31

FC(F)(F)OC/N=C\c1ccco1:

1: F1-C2-O5-C6 -176°; C2-O5-C6-N7 90°; O5-C6-N7-C8 179°; N7-C8-C9-C10 178°, 0.00
2: F1-C2-O5-C6 60°; C2-O5-C6-N7 179°; O5-C6-N7-C8 180°; N7-C8-C9-C10 180°, 0.36
3: F1-C2-O5-C6 60°; C2-O5-C6-N7 -180°; O5-C6-N7-C8 180°; N7-C8-C9-C10 0°, 1.18
4: F1-C2-O5-C6 56°; C2-O5-C6-N7 -91°; O5-C6-N7-C8 -72°; N7-C8-C9-C10 15°, 7.05
5: F1-C2-O5-C6 180°; C2-O5-C6-N7 178°; O5-C6-N7-C8 -69°; N7-C8-C9-C10 179°, 10.23

FC(F)(F)OC/N=C\c1cccs1:

1: F1-C2-O5-C6 -67°; C2-O5-C6-N7 -93°; O5-C6-N7-C8 -179°; N7-C8-C9-C10 -179°, 0.00
2: F1-C2-O5-C6 -174°; C2-O5-C6-N7 93°; O5-C6-N7-C8 177°; N7-C8-C9-C10 0°, 3.08
3: F1-C2-O5-C6 -174°; C2-O5-C6-N7 94°; O5-C6-N7-C8 -170°; N7-C8-C9-C10 -14°, 3.29
4: F1-C2-O5-C6 65°; C2-O5-C6-N7 -78°; O5-C6-N7-C8 -75°; N7-C8-C9-C10 19°, 8.72

FC(F)(F)c1ccc(/C=N\CBr)cc1:

1: F1-C2-C5-C6 159°; C7-C8-C9-N10 -140°; C9-N10-C11-Br12 -103°, 0.00
2: F1-C2-C5-C6 -56°; C7-C8-C9-N10 -140°; C9-N10-C11-Br12 -103°, 0.02
3: F1-C2-C5-C6 -90°; C7-C8-C9-N10 -40°; C9-N10-C11-Br12 -141°, 6.13